# Enthalpies of isomers (computed, gas phase, 298.15 K)

## C9H15NO (±0.2 kcal/mol)

isomer: relative enthalpy (kcal/mol)
C=C[C@H]1CCC[C@@H](C(N)=O)C1: 0.0
C=C[C@H]1CCC[C@H](C(N)=O)C1: 1.0

## C9H14ClF (±0.5 kcal/mol)

F[C@H]1CC[C@H](Cl)C[C@H]1C1CC1: 0.0
C=C[C@H](CF)C[C@H](C=C)CCl: 21.4

## C10H22N2 (±0.5 kcal/mol)

CC(C)(C)[C@H]1CCC[C@@H](CN)N1: 0.0
CC(C)(C)[C@H]1CNC[C@@H](CN)C1: 5.7
CC(C)(C)C1CCN(CN)CC1: 6.0
CC(C)(C)N1CCC(CN)CC1: 9.3
CC(C)(CN)[C@H]1CCCNCC1: 14.1
CN(C)[C@H]1CCCC[C@@H]1N(C)C: 25.7
CC(C)C1CCN(N(C)C)CC1: 33.8
CC(C)[C@]1(NN)C[C@H]1C(C)(C)C: 42.7